Calculated reaction thermochemistry (gas phase, 298.15 K, machine-learned potential, ±0.7 kcal/mol)

reaction	type	ΔH (kcal/mol)	ΔG (kcal/mol)
O=[N+]([O-])C1CN(C2CC2)CCO1 + 3 [H][H] (hydrogen) -> NC1CN(C2CC2)CCO1 + 2 O (water)	reduction of the nitro group with hydrogen	-109.0	-105.7
O=[N+]([O-])C1CN(C2CC2)CCO1 + ClCl (chlorine) -> O=[N+]([O-])C1OCCN(C2CC2)C1Cl + Cl (hydrogen chloride)	chlorination of a saturated carbon	-29.0	-28.4
O=[N+]([O-])C1CN(C2CC2)CCO1 + [H][H] (hydrogen) -> CC(C)N1CCOC([N+](=O)[O-])C1	opening of the three-membered ring with hydrogen	-35.6	-27.7
O=[N+]([O-])C1CN(C2CC2)CCO1 + ClCl (chlorine) -> O=[N+]([O-])C1CN(C2(Cl)CC2)CCO1 + Cl (hydrogen chloride)	chlorination of a saturated carbon	-29.1	-28.6
O=[N+]([O-])C1CN(C2CC2)CCO1 + [H][H] (hydrogen) -> CCCN1CCOC([N+](=O)[O-])C1	opening of the three-membered ring with hydrogen	-34.3	-26.8
CSCSSCBr + ClCl (chlorine) -> ClCSCSSCBr + Cl (hydrogen chloride)	chlorination of a saturated carbon	-27.3	-26.4
CSCSSCBr + OO (hydrogen peroxide) -> CS(=O)CSSCBr + O (water)	oxidation of the sulfur atom with hydrogen peroxide	-50.4	-48.8
CSCSSCBr + Cl (hydrogen chloride) -> CSCSSCCl + Br (hydrogen bromide)	exchange of bromine for chlorine	2.5	2.0
CSCSSCBr + ClCl (chlorine) -> CSC(Cl)SSCBr + Cl (hydrogen chloride)	chlorination of a saturated carbon	-27.0	-26.1
CSCSSCBr + N (ammonia) -> CSCSSCN + Br (hydrogen bromide)	exchange of bromine for amino	1.8	1.7
CSCSSCBr + [H][H] (hydrogen) -> CSCS + SCBr	cleavage of the disulfide with hydrogen	-3.0	-7.3
COCC(O)COS(C)(=O)=O + ClCl (chlorine) -> CS(=O)(=O)OCC(O)COCCl + Cl (hydrogen chloride)	chlorination of a saturated carbon	-32.0	-31.0
COCC(O)COS(C)(=O)=O + C (methane) -> CCOS(C)(=O)=O + COCCO	exchange of groups with methane	6.1	2.7
COCC(O)COS(C)(=O)=O -> COC=CCOS(C)(=O)=O + O (water)	loss of water	8.7	-3.1
COCC(O)COS(C)(=O)=O + C (methane) -> CCOC + CS(=O)(=O)OCCO	exchange of groups with methane	6.2	4.0
COCC(O)COS(C)(=O)=O + ClCl (chlorine) -> COC(Cl)C(O)COS(C)(=O)=O + Cl (hydrogen chloride)	chlorination of a saturated carbon	-31.9	-30.7
COCC(O)COS(C)(=O)=O -> COCC=COS(C)(=O)=O + O (water)	loss of water	13.4	1.5
COCC(O)COS(C)(=O)=O + O (water) -> COCC(O)CO + CS(=O)(=O)O	hydrolysis of the sulfonate or sulfate	3.2	1.3
COCC(O)COS(C)(=O)=O -> COCC(=O)COS(C)(=O)=O + [H][H] (hydrogen)	loss of hydrogen from the alcohol	18.9	9.7
NCc1ccncc1Cc1ccccc1 + C (methane) -> CN (methylamine) + Cc1ccncc1Cc1ccccc1	exchange of groups with methane	4.0	1.6
NCc1ccncc1Cc1ccccc1 + ClCl (chlorine) -> NCc1ccncc1C(Cl)c1ccccc1 + Cl (hydrogen chloride)	chlorination of a saturated carbon	-27.2	-26.6
NCc1ccncc1Cc1ccccc1 + ClCl (chlorine) -> NCc1c(Cl)cncc1Cc1ccccc1 + Cl (hydrogen chloride)	chlorination of the aromatic ring	-28.1	-27.7
NCc1ccncc1Cc1ccccc1 + ClCl (chlorine) -> NCc1cc(Cl)ncc1Cc1ccccc1 + Cl (hydrogen chloride)	chlorination of the aromatic ring	-31.1	-30.3
NCc1ccncc1Cc1ccccc1 + ClCl (chlorine) -> NC(Cl)c1ccncc1Cc1ccccc1 + Cl (hydrogen chloride)	chlorination of a saturated carbon	-33.0	-32.2
NCc1ccncc1Cc1ccccc1 + C (methane) -> Cc1ccccc1 (toluene) + Cc1cnccc1CN	exchange of groups with methane	4.2	0.2
NCc1ccncc1Cc1ccccc1 + O[N+](=O)[O-] (nitric acid) -> NCc1ccncc1Cc1cccc([N+](=O)[O-])c1 + O (water)	nitration of the aromatic ring with nitric acid	-30.7	-28.9
NCc1ccncc1Cc1ccccc1 + O[N+](=O)[O-] (nitric acid) -> NCc1ccnc([N+](=O)[O-])c1Cc1ccccc1 + O (water)	nitration of the aromatic ring with nitric acid	-27.4	-25.9
COCCNC(=O)C(N)CC(C)=O + ClCl (chlorine) -> COCCNC(=O)C(N)(Cl)CC(C)=O + Cl (hydrogen chloride)	chlorination of a saturated carbon	-29.7	-29.0
COCCNC(=O)C(N)CC(C)=O + C#N (hydrogen cyanide) -> COCCNC(=O)C(N)CC(C)(O)C#N	addition of hydrogen cyanide to the carbonyl group	-9.0	2.2
COCCNC(=O)C(N)CC(C)=O + CO (methanol) -> COCCNC(=O)C(N)CC(C)(O)OC	addition of methanol to the carbonyl group	-8.5	5.7
COCCNC(=O)C(N)CC(C)=O + C (methane) -> CC (ethane) + COCCNC(=O)C(N)CC=O	exchange of groups with methane	12.8	11.4
COCCNC(=O)C(N)CC(C)=O + O (water) -> CC(=O)CC(N)C(=O)O + COCCN	hydrolysis of the C(=O)-N bond	9.6	7.7
COCCNC(=O)C(N)CC(C)=O + [H][H] (hydrogen) -> COCCNC(=O)C(N)CC(C)O	hydrogenation of the C=O bond	-11.9	-3.1
COCCNC(=O)C(N)CC(C)=O + NO (hydroxylamine) -> COCCNC(=O)C(N)CC(C)=NO + O (water)	oxime formation	-7.7	-6.9
COCCNC(=O)C(N)CC(C)=O + CN (methylamine) -> CN=C(C)CC(N)C(=O)NCCOC + O (water)	imine formation with methylamine	1.6	2.0
O=C(CF)NCS + ClCl (chlorine) -> O=C(NCS)C(F)Cl + Cl (hydrogen chloride)	chlorination of a saturated carbon	-26.7	-26.0
O=C(CF)NCS + C (methane) -> CC(=O)NCS + CF (fluoromethane)	exchange of groups with methane	4.1	2.4
O=C(CF)NCS + O (water) -> NCS + O=C(O)CF	hydrolysis of the C(=O)-N bond	9.2	7.7
O=C(CF)NCS + C (methane) -> CCF + O=CNCS	exchange of groups with methane	6.9	4.9
O=C(CF)NCS + ClCl (chlorine) -> O=C(CF)NC(S)Cl + Cl (hydrogen chloride)	chlorination of a saturated carbon	-26.1	-25.7
Clc1ccc(C2CC2)s1 + [H][H] (hydrogen) -> CC(C)c1ccc(Cl)s1	opening of the three-membered ring with hydrogen	-37.5	-29.5
Clc1ccc(C2CC2)s1 + ClCl (chlorine) -> Clc1ccc(C2(Cl)CC2)s1 + Cl (hydrogen chloride)	chlorination of a saturated carbon	-28.1	-27.4
Clc1ccc(C2CC2)s1 + O[N+](=O)[O-] (nitric acid) -> O=[N+]([O-])c1cc(Cl)sc1C1CC1 + O (water)	nitration of the aromatic ring with nitric acid	-28.2	-26.7
Clc1ccc(C2CC2)s1 + ClCl (chlorine) -> Clc1ccc(C2CC2Cl)s1 + Cl (hydrogen chloride)	chlorination of a saturated carbon	-27.8	-27.3
Clc1ccc(C2CC2)s1 + ClCl (chlorine) -> Clc1cc(C2CC2)sc1Cl + Cl (hydrogen chloride)	chlorination of the aromatic ring	-27.2	-26.7
Clc1ccc(C2CC2)s1 + ClCl (chlorine) -> Clc1cc(Cl)c(C2CC2)s1 + Cl (hydrogen chloride)	chlorination of the aromatic ring	-27.9	-27.5
Clc1ccc(C2CC2)s1 + [H][H] (hydrogen) -> CCCc1ccc(Cl)s1	opening of the three-membered ring with hydrogen	-36.4	-28.6
Clc1ccc(C2CC2)s1 + O[N+](=O)[O-] (nitric acid) -> O=[N+]([O-])c1cc(C2CC2)sc1Cl + O (water)	nitration of the aromatic ring with nitric acid	-25.2	-23.8